Bond dissociation enthalpies, calculated (isolated molecules, 298.15 K, some bonds left out, ±1.9 kJ/mol)

CN(C)C1CS1

bond	radicals formed	bond dissociation enthalpy (kJ/mol)
C-H	CN(C)[C]1CS1 + hydrogen atom ([H])	405.9
C-H	[CH2]N(C)C1CS1 + hydrogen atom ([H])	393.7
C-N	C[N]C + [CH]1CS1	355.6

N#Cc1cocc1Br

bond	radicals formed	bond dissociation enthalpy (kJ/mol)
C-C	[C]#N + Brc1[c]coc1	585.8
C-H	N#Cc1co[c]c1Br + hydrogen atom ([H])	512.4
C-H	N#Cc1[c]occ1Br + hydrogen atom ([H])	507.4
C-Br	N#Cc1[c]coc1 + bromine atom ([Br])	361.5

Sc1cnccc1Br

bond	radicals formed	bond dissociation enthalpy (kJ/mol)
C-H	Sc1cnc[c]c1Br + hydrogen atom ([H])	476.6
C-H	Sc1[c]nccc1Br + hydrogen atom ([H])	448.6
C-S	sulfanyl radical ([SH]) + Brc1[c]cncc1	372.4
S-H	[S]c1cnccc1Br + hydrogen atom ([H])	343.5
C-Br	Sc1[c]ccnc1 + bromine atom ([Br])	340.6

c1ncc(C2CC2)o1

bond	radicals formed	bond dissociation enthalpy (kJ/mol)
C-C	[c]1cnco1 + [CH]1CC1	514.7
C-H	[c]1ncoc1C1CC1 + hydrogen atom ([H])	497.8
C-H	[c]1ncc(C2CC2)o1 + hydrogen atom ([H])	495.1
C-H	[CH]1CC1c1cnco1 + hydrogen atom ([H])	457.5
C-H	c1ncc([C]2CC2)o1 + hydrogen atom ([H])	406.3